**Conformers, calculated (gas phase, atoms numbered as in the SMILES, hydrogens last, ±0.004 eV)**

**NC(=O)c1nc(S(N)(=O)=O)cnc1N**

{"conformer": "1", "shape": "H15-N1-C2-O3 4°; N1-C2-C4-N5 -3°; N5-C6-S7-N8 -63°; C6-S7-N8-H17 -66°; N12-C13-N14-H20 -180°; hydrogen bond N14-H···O3 1.92 Å", "relative_energy_ev": 0.000}
{"conformer": "2", "shape": "H15-N1-C2-O3 -2°; N1-C2-C4-N5 1°; N5-C6-S7-N8 68°; C6-S7-N8-H17 -119°; N12-C13-N14-H20 0°; hydrogen bond N14-H···O3 1.92 Å", "relative_energy_ev": 0.008}

**NC(=O)c1nc(Sc2ccccc2B(O)O)no1**

{"conformer": "1", "shape": "H19-N1-C2-O3 -2°; N1-C2-C4-N5 -2°; N5-C6-S7-C8 -33°; C6-S7-C8-C9 -119°; C12-C13-B14-O15 -141°", "relative_energy_ev": 0.000}
{"conformer": "2", "shape": "H19-N1-C2-O3 1°; N1-C2-C4-N5 -1°; N5-C6-S7-C8 13°; C6-S7-C8-C9 -112°; C12-C13-B14-O15 -164°", "relative_energy_ev": 0.067}
{"conformer": "3", "shape": "H19-N1-C2-O3 2°; N1-C2-C4-N5 0°; N5-C6-S7-C8 -167°; C6-S7-C8-C9 100°; C12-C13-B14-O15 -112°; hydrogen bond O15-H···N17 2.06 Å", "relative_energy_ev": 0.138}
{"conformer": "4", "shape": "H19-N1-C2-O3 1°; N1-C2-C4-N5 -3°; N5-C6-S7-C8 -57°; C6-S7-C8-C9 -89°; C12-C13-B14-O15 -53°; hydrogen bond O16-H···N5 1.91 Å", "relative_energy_ev": 0.139}
{"conformer": "5", "shape": "H19-N1-C2-O3 -178°; N1-C2-C4-N5 168°; N5-C6-S7-C8 -37°; C6-S7-C8-C9 -129°; C12-C13-B14-O15 38°", "relative_energy_ev": 0.356}

**NC(=O)c1nc2c([nH]1)C[C@H](F)[C@H](N)[C@H](C(=O)O)[C@H]2N**

{"conformer": "1", "shape": "H20-N1-C2-O3 179°; N1-C2-C4-N5 -1°; C10-C12-N13-H27 50°; C12-C14-C15-O16 12°; C14-C15-O17-H30 9°; hydrogen bond O17-H···N19 1.65 Å", "relative_energy_ev": 0.000}
{"conformer": "2", "shape": "H20-N1-C2-O3 1°; N1-C2-C4-N5 0°; C10-C12-N13-H27 164°; C12-C14-C15-O16 12°; C14-C15-O17-H30 11°; hydrogen bond O17-H···N19 1.64 Å", "relative_energy_ev": 0.003}
{"conformer": "3", "shape": "H20-N1-C2-O3 180°; N1-C2-C4-N5 0°; C10-C12-N13-H27 62°; C12-C14-C15-O16 -56°; C14-C15-O17-H30 179°; hydrogen bond N13-H···O16 2.20 Å", "relative_energy_ev": 0.068}
{"conformer": "4", "shape": "H20-N1-C2-O3 179°; N1-C2-C4-N5 0°; C10-C12-N13-H27 178°; C12-C14-C15-O16 111°; C14-C15-O17-H30 -178°", "relative_energy_ev": 0.119}
{"conformer": "5", "shape": "H20-N1-C2-O3 -178°; N1-C2-C4-N5 0°; C10-C12-N13-H27 -63°; C12-C14-C15-O16 67°; C14-C15-O17-H30 177°; hydrogen bond N19-H···N5 2.16 Å", "relative_energy_ev": 0.199}